Electron affinities of radicals, calculated (isolated molecules, 298.15 K, from a machine-learned potential, ±1.8 kJ/mol)

radical: anion; electron affinity (kJ/mol)
- [NH]C=CCC(F)F: [NH-]C=CCC(F)F; 152